Bonds broken and formed (computed, isolated molecules, 298.15 K, bond dissociation enthalpies in kJ/mol, ±2 kJ/mol)

C=CC(=O)CCC=O + hydrogen peroxide, OO → O=CCCC(=O)C=CO + water, O
Broken: C-H in C=CC(=O)CCC=O 462.3, O-O in hydrogen peroxide, OO 209.5
Formed: C-O in O=CCCC(=O)C=CO 499.1, H-O in water, O 496.4
ΔH = 671.8 - 995.5 = -323.7 kJ/mol